Tautomeric equilibria (computed, gas phase, 298.15 K, ±0.7 kcal/mol)

tautomer A: tautomer B | ΔH (A to B) (kcal/mol) | ΔG (A to B) (kcal/mol)
C=C(O)c1cc(Br)nc(S(C)(=O)=O)c1: CC(=O)c1cc(Br)nc(S(C)(=O)=O)c1 | -9.8 | -10.2
C=C(O)c1cc(C(=O)O)cc(CN)n1: CC(=O)c1cc(C(=O)O)cc(CN)n1 | -8.4 | -9.0
C=C(O)c1cc(C(C)(C)C)cc(C(N)=O)n1: CC(=O)c1cc(C(C)(C)C)cc(C(N)=O)n1 | -9.5 | -10.1
C=C(O)c1cc(C(C)(C)C)cc(C(=N)O)n1: CC(=O)c1cc(C(C)(C)C)cc(C(N)=O)n1 | -22.6 | -23.7
CC(=O)c1cc(C(C)(C)C)cc(C(=N)O)n1: CC(=O)c1cc(C(C)(C)C)cc(C(N)=O)n1 | -11.7 | -12.3
C=C(O)c1cc(C(C)C)cc(C(C)(C)C)n1: CC(=O)c1cc(C(C)C)cc(C(C)(C)C)n1 | -8.3 | -9.0